Conformers (calculated, gas phase, atoms numbered as in the SMILES, hydrogens last, ±0.4 kJ/mol)

CO/C(CBr)=N/Cc1ccncc1

conformer: shape | relative energy (kJ/mol)
- 1: C1-O2-C3-C4 179°; O2-C3-C4-Br5 -94°; C3-N6-C7-C8 85°; N6-C7-C8-C9 -147° | 0.00
- 2: C1-O2-C3-C4 177°; O2-C3-C4-Br5 -94°; C3-N6-C7-C8 -161°; N6-C7-C8-C9 178° | 0.76
- 3: C1-O2-C3-C4 -178°; O2-C3-C4-Br5 100°; C3-N6-C7-C8 121°; N6-C7-C8-C9 153° | 1.09
- 4: C1-O2-C3-C4 177°; O2-C3-C4-Br5 -93°; C3-N6-C7-C8 -129°; N6-C7-C8-C9 -111° | 2.38
- 5: C1-O2-C3-C4 177°; O2-C3-C4-Br5 -79°; C3-N6-C7-C8 -78°; N6-C7-C8-C9 -39° | 4.20

CO/C(CBr)=N\Cc1ccncc1

- 1: C1-O2-C3-C4 14°; O2-C3-C4-Br5 73°; C3-N6-C7-C8 174°; N6-C7-C8-C9 -175° | 0.00
- 2: C1-O2-C3-C4 -19°; O2-C3-C4-Br5 -71°; C3-N6-C7-C8 -81°; N6-C7-C8-C9 111° | 2.28
- 3: C1-O2-C3-C4 -19°; O2-C3-C4-Br5 -70°; C3-N6-C7-C8 -76°; N6-C7-C8-C9 -55° | 2.31
- 4: C1-O2-C3-C4 -13°; O2-C3-C4-Br5 -74°; C3-N6-C7-C8 76°; N6-C7-C8-C9 -137° | 2.54

CO/C(CC#N)=N/CB(O)O

- 1: C1-O2-C3-C4 -179°; O2-C3-C4-C5 113°; C3-N7-C8-B9 -160°; N7-C8-B9-O10 -6°; C8-B9-O10-H19 1°; hydrogen bond O10-H···N7 2.15 Å | 0.00
- 2: C1-O2-C3-C4 180°; O2-C3-C4-C5 111°; C3-N7-C8-B9 -84°; N7-C8-B9-O10 -150°; C8-B9-O10-H19 4° | 10.92
- 3: C1-O2-C3-C4 -179°; O2-C3-C4-C5 117°; C3-N7-C8-B9 93°; N7-C8-B9-O10 6°; C8-B9-O10-H19 -175° | 21.14
- 4: C1-O2-C3-C4 180°; O2-C3-C4-C5 -2°; C3-N7-C8-B9 -86°; N7-C8-B9-O10 -151°; C8-B9-O10-H19 -176° | 26.41